## Conformers of C=C/C=C/c1cccc(Oc2ccccc2)c1 (calculated, isolated molecules, atoms numbered as in the SMILES, hydrogens last, from a machine-learned potential, ±0.4 kJ/mol)

conformer	shape	energy above the lowest (kJ/mol)
1	C1-C2-C3-C4 -180°; C3-C4-C5-C6 -172°; C8-C9-O10-C11 154°; C9-O10-C11-C12 133°	0.0
2	C1-C2-C3-C4 179°; C3-C4-C5-C6 -176°; C8-C9-O10-C11 135°; C9-O10-C11-C12 152°	0.5
3	C1-C2-C3-C4 179°; C3-C4-C5-C6 174°; C8-C9-O10-C11 46°; C9-O10-C11-C12 34°	0.9
4	C1-C2-C3-C4 179°; C3-C4-C5-C6 -8°; C8-C9-O10-C11 -151°; C9-O10-C11-C12 48°	1.3
5	C1-C2-C3-C4 179°; C3-C4-C5-C6 -3°; C8-C9-O10-C11 -17°; C9-O10-C11-C12 118°	1.7